Binding of pairs of molecules, calculated (isolated molecules, best geometry found, against the relaxed molecules far apart, machine-learned potential, ±0.4 kJ/mol):

pair: interaction energy (kJ/mol)
O=CC[C@@H](O)[SiH3] with methanethiol, CS: -5.2
SC/C=C/CCl with thiophene, c1ccsc1: -20.5